# Conformers of CSC/C(=N\O)[Si](C)(C)C (computed, isolated molecules, atoms numbered as in the SMILES, hydrogens last, from a machine-learned potential, ±0.004 eV)

| conformer | shape | ΔE (eV) |
| --- | --- | --- |
| 1 | C1-S2-C3-C4 -61°; S2-C3-C4-N5 107°; C4-N5-O6-H16 178°; C3-C4-Si7-C8 -23° | 0.000 |
| 2 | C1-S2-C3-C4 169°; S2-C3-C4-N5 106°; C4-N5-O6-H16 -180°; C3-C4-Si7-C8 -23° | 0.113 |
| 3 | C1-S2-C3-C4 180°; S2-C3-C4-N5 89°; C4-N5-O6-H16 179°; C3-C4-Si7-C8 -60° | 0.131 |